**Computed conformers (gas phase, atoms numbered as in the SMILES, hydrogens last, ±0.1 kcal/mol)**

COCNC(=O)C(N)N

| conformer | shape | ΔE (kcal/mol) |
| --- | --- | --- |
| 1 | C1-O2-C3-N4 -70°; O2-C3-N4-C5 101°; C3-N4-C5-O6 3°; N4-C5-C7-N8 147°; C5-C7-N8-H17 34° | 0.00 |
| 2 | C1-O2-C3-N4 -70°; O2-C3-N4-C5 102°; C3-N4-C5-O6 2°; N4-C5-C7-N8 -20°; C5-C7-N8-H17 157° | 0.17 |
| 3 | C1-O2-C3-N4 -71°; O2-C3-N4-C5 101°; C3-N4-C5-O6 1°; N4-C5-C7-N8 157°; C5-C7-N8-H17 -62° | 1.45 |
| 4 | C1-O2-C3-N4 70°; O2-C3-N4-C5 -100°; C3-N4-C5-O6 -4°; N4-C5-C7-N8 19°; C5-C7-N8-H17 75° | 1.56 |
| 5 | C1-O2-C3-N4 -67°; O2-C3-N4-C5 -90°; C3-N4-C5-O6 -3°; N4-C5-C7-N8 -149°; C5-C7-N8-H17 -31°; hydrogen bond N8-H···O6 2.19 Å | 1.95 |

CC(C)[C@H](CO)CCN

| conformer | shape | ΔE (kcal/mol) |
| --- | --- | --- |
| 1 | C1-C2-C4-C5 75°; C2-C4-C5-O6 174°; C4-C5-O6-H20 77°; C2-C4-C7-C8 89°; C4-C7-C8-N9 85°; hydrogen bond O6-H···N9 1.93 Å | 0.00 |
| 2 | C1-C2-C4-C5 -46°; C2-C4-C5-O6 172°; C4-C5-O6-H20 37°; C2-C4-C7-C8 -128°; C4-C7-C8-N9 -62°; hydrogen bond O6-H···N9 2.02 Å | 0.93 |
| 3 | C1-C2-C4-C5 77°; C2-C4-C5-O6 -63°; C4-C5-O6-H20 -77°; C2-C4-C7-C8 83°; C4-C7-C8-N9 73°; hydrogen bond O6-H···N9 1.89 Å | 1.23 |
| 4 | C1-C2-C4-C5 -73°; C2-C4-C5-O6 151°; C4-C5-O6-H20 177°; C2-C4-C7-C8 -179°; C4-C7-C8-N9 57° | 1.90 |
| 5 | C1-C2-C4-C5 -63°; C2-C4-C5-O6 171°; C4-C5-O6-H20 -64°; C2-C4-C7-C8 -55°; C4-C7-C8-N9 -56° | 2.15 |

CNCOc1nc(F)n[nH]1

| conformer | shape | ΔE (kcal/mol) |
| --- | --- | --- |
| 1 | C1-N2-C3-O4 -58°; N2-C3-O4-C5 -68°; C3-O4-C5-N6 1° | 0.00 |
| 2 | C1-N2-C3-O4 -63°; N2-C3-O4-C5 177°; C3-O4-C5-N6 -1° | 2.10 |
| 3 | C1-N2-C3-O4 -148°; N2-C3-O4-C5 -68°; C3-O4-C5-N6 -3° | 4.37 |
| 4 | C1-N2-C3-O4 86°; N2-C3-O4-C5 -178°; C3-O4-C5-N6 -3° | 5.36 |
| 5 | C1-N2-C3-O4 72°; N2-C3-O4-C5 68°; C3-O4-C5-N6 153°; hydrogen bond N10-H···N2 2.23 Å | 5.79 |

17
CNCOc1nc(F)n[nH]1 conformer 1, 0.00 kcal/mol
C -2.07 -0.59 1.18
N -1.51 0.67 0.72
C -1.25 0.75 -0.65
O -0.30 -0.27 -1.17
C 0.94 -0.12 -0.74
N 1.41 0.80 0.08
C 2.71 0.45 0.13
F 3.56 1.13 0.87
N 3.10 -0.59 -0.56
N 1.91 -0.96 -1.13
H -2.99 -0.80 0.64
H -2.31 -0.51 2.24
H -1.39 -1.44 1.04
H -0.71 0.96 1.26
H -2.14 0.54 -1.24
H -0.83 1.72 -0.90
H 1.86 -1.73 -1.76

17
CNCOc1nc(F)n[nH]1 conformer 2, 2.10 kcal/mol
C 0.14 2.72 -0.80
N -0.03 1.56 -1.67
C -0.45 0.39 -1.04
O 0.57 -0.07 -0.06
C 0.22 -1.13 0.62
N -0.91 -1.81 0.55
C -0.69 -2.77 1.47
F -1.60 -3.69 1.72
N 0.45 -2.77 2.11
N 1.04 -1.67 1.53
H 0.37 3.59 -1.41
H 0.92 2.59 -0.05
H -0.80 2.91 -0.29
H 0.78 1.40 -2.25
H -1.37 0.56 -0.48
H -0.59 -0.42 -1.75
H 1.96 -1.38 1.81

17
CNCOc1nc(F)n[nH]1 conformer 3, 4.37 kcal/mol
C -1.42 1.88 -1.64
N -0.85 0.94 -0.69
C 0.14 0.08 -1.25
O 0.13 -1.22 -0.62
C 0.53 -1.20 0.64
N 0.96 -0.17 1.34
C 1.22 -0.76 2.53
F 1.68 -0.06 3.53
N 1.00 -2.04 2.64
N 0.54 -2.32 1.38
H -0.67 2.54 -2.11
H -2.15 2.51 -1.13
H -1.93 1.34 -2.43
H -0.48 1.40 0.13
H 1.16 0.46 -1.17
H -0.10 -0.13 -2.29
H 0.26 -3.25 1.12

17
CNCOc1nc(F)n[nH]1 conformer 4, 5.36 kcal/mol
C 0.46 2.30 -1.70
N 1.19 1.05 -1.53
C 0.96 0.37 -0.31
O -0.22 -0.46 -0.51
C -0.59 -1.12 0.57
N 0.00 -1.16 1.75
C -0.83 -2.00 2.42
F -0.59 -2.32 3.66
N -1.86 -2.48 1.78
N -1.70 -1.88 0.56
H 0.71 2.74 -2.66
H 0.67 3.03 -0.91
H -0.60 2.09 -1.69
H 2.18 1.15 -1.72
H 1.80 -0.27 -0.06
H 0.74 1.03 0.54
H -2.34 -2.06 -0.19

C=C(Br)/C=C/CCl

| conformer | shape | ΔE (kcal/mol) |
| --- | --- | --- |
| 1 | C1-C2-C4-C5 -179°; C4-C5-C6-Cl7 -116° | 0.00 |
| 2 | C1-C2-C4-C5 -180°; C4-C5-C6-Cl7 0° | 0.13 |
| 3 | C1-C2-C4-C5 41°; C4-C5-C6-Cl7 118° | 2.36 |

13
C=C(Br)/C=C/CCl conformer 1, 0.00 kcal/mol
C 1.67 1.93 0.82
C 1.35 0.79 0.19
Br 2.73 -0.21 -0.64
C -0.01 0.27 0.11
C -0.40 -0.86 -0.49
C -1.82 -1.28 -0.53
Cl -2.04 -2.82 0.37
H 0.88 2.50 1.29
H 2.68 2.29 0.87
H -0.75 0.90 0.60
H 0.33 -1.50 -0.97
H -2.47 -0.54 -0.06
H -2.16 -1.47 -1.54

13
C=C(Br)/C=C/CCl conformer 2, 0.13 kcal/mol
C -2.10 0.89 1.37
C -1.28 0.85 0.32
Br -1.61 2.03 -1.14
C -0.13 -0.04 0.23
C 0.73 -0.11 -0.79
C 1.90 -1.03 -0.88
Cl 2.13 -2.08 0.54
H -2.95 1.56 1.41
H -1.92 0.22 2.20
H 0.00 -0.68 1.09
H 0.60 0.53 -1.65
H 1.81 -1.68 -1.74
H 2.82 -0.46 -0.98

13
C=C(Br)/C=C/CCl conformer 3, 2.36 kcal/mol
C 1.97 -0.71 1.09
C 1.44 0.46 0.72
Br 2.18 2.08 1.35
C 0.28 0.63 -0.16
C -0.81 -0.15 -0.09
C -1.97 0.02 -1.00
Cl -2.21 -1.47 -1.98
H 2.81 -0.76 1.76
H 1.57 -1.62 0.68
H 0.32 1.44 -0.87
H -0.88 -0.93 0.66
H -1.82 0.84 -1.70
H -2.90 0.17 -0.46

C=C(Br)/C=C\CCl

| conformer | shape | ΔE (kcal/mol) |
| --- | --- | --- |
| 1 | C1-C2-C4-C5 48°; C4-C5-C6-Cl7 -102° | 0.00 |
| 2 | C1-C2-C4-C5 -48°; C4-C5-C6-Cl7 -131° | 0.87 |

13
C=C(Br)/C=C\CCl conformer 1, 0.00 kcal/mol
C 0.36 0.80 1.62
C -0.56 1.10 0.71
Br -2.17 1.95 1.24
C -0.46 0.87 -0.73
C -0.07 -0.27 -1.31
C 0.27 -1.53 -0.59
Cl 2.05 -1.75 -0.48
H 0.21 1.01 2.67
H 1.30 0.35 1.31
H -0.75 1.70 -1.37
H 0.01 -0.31 -2.39
H -0.10 -2.40 -1.12
H -0.10 -1.53 0.43

13
C=C(Br)/C=C\CCl conformer 2, 0.87 kcal/mol
C -0.72 0.67 1.65
C -1.15 0.77 0.39
Br -2.14 2.30 -0.14
C -0.98 -0.22 -0.67
C 0.18 -0.82 -0.99
C 1.50 -0.55 -0.36
Cl 2.74 -0.29 -1.64
H -0.20 -0.23 1.96
H -0.89 1.45 2.37
H -1.86 -0.46 -1.25
H 0.18 -1.55 -1.79
H 1.85 -1.40 0.22
H 1.49 0.34 0.26

CO[C@H](Nc1ccncc1)C(=O)O

| conformer | shape | ΔE (kcal/mol) |
| --- | --- | --- |
| 1 | C1-O2-C3-N4 46°; O2-C3-N4-C5 79°; C3-N4-C5-C6 161°; O2-C3-C11-O12 149°; C3-C11-O13-H23 7°; hydrogen bond O13-H···O2 2.04 Å | 0.00 |
| 2 | C1-O2-C3-N4 58°; O2-C3-N4-C5 79°; C3-N4-C5-C6 163°; O2-C3-C11-O12 129°; C3-C11-O13-H23 -179° | 0.28 |
| 3 | C1-O2-C3-N4 -63°; O2-C3-N4-C5 -75°; C3-N4-C5-C6 25°; O2-C3-C11-O12 171°; C3-C11-O13-H23 4°; hydrogen bond O13-H···O2 1.91 Å | 2.14 |
| 4 | C1-O2-C3-N4 -160°; O2-C3-N4-C5 67°; C3-N4-C5-C6 -169°; O2-C3-C11-O12 -92°; C3-C11-O13-H23 -177° | 2.32 |
| 5 | C1-O2-C3-N4 56°; O2-C3-N4-C5 77°; C3-N4-C5-C6 -20°; O2-C3-C11-O12 -18°; C3-C11-O13-H23 177° | 2.61 |